Bond dissociation enthalpies (computed, isolated molecules, 298.15 K, ±0.5 kcal/mol):

CC(C)(C)c1cccc(S(=O)(=O)NCCN)c1

bond: radicals formed; bond dissociation enthalpy (kcal/mol)
N-S: CC(C)(C)c1cccc([S](=O)=O)c1 + [NH]CCN; 75.3
C-C: [CH3] + C[C](C)c1cccc(S(=O)(=O)NCCN)c1; 75.9
C-C: [CH2]NS(=O)(=O)c1cccc(C(C)(C)C)c1 + [CH2]N; 80.3
C-S: CC(C)(C)c1c[c]ccc1 + NCCN[S](=O)=O; 85.3
C-N: [CH2]CNS(=O)(=O)c1cccc(C(C)(C)C)c1 + [NH2]; 88.3
C-N: CC(C)(C)c1cccc(S([NH])(=O)=O)c1 + [CH2]CN; 92.3
C-H: CC(C)(C)c1cccc(S(=O)(=O)NC[CH]N)c1 + [H]; 93.3
C-H: CC(C)(C)c1cccc(S(=O)(=O)N[CH]CN)c1 + [H]; 93.9
C-C: C[C](C)C + NCCNS(=O)(=O)c1c[c]ccc1; 99.3
N-H: CC(C)(C)c1cccc(S(=O)(=O)NCC[NH])c1 + [H]; 100.3
C-H: [CH2]C(C)(C)c1cccc(S(=O)(=O)NCCN)c1 + [H]; 102.0
N-H: CC(C)(C)c1cccc(S(=O)(=O)[N]CCN)c1 + [H]; 103.6
C-H: CC(C)(C)c1[c]ccc(S(=O)(=O)NCCN)c1 + [H]; 111.6
C-H: CC(C)(C)c1c[c]cc(S(=O)(=O)NCCN)c1 + [H]; 112.6
C-H: CC(C)(C)c1[c]c(S(=O)(=O)NCCN)ccc1 + [H]; 112.8
C-H: CC(C)(C)c1cc[c]c(S(=O)(=O)NCCN)c1 + [H]; 114.5

CC(=O)c1nc(C(C)C)cs1

C-C: C[CH]c1csc(C(C)=O)n1 + [CH3]; 78.1
C-H: C[C](C)c1csc(C(C)=O)n1 + [H]; 86.7
C-C: [CH3] + CC(C)c1csc([C]=O)n1; 88.6
C-H: [CH2]C(=O)c1nc(C(C)C)cs1 + [H]; 95.9
C-C: C[C]=O + CC(C)c1cs[c]n1; 98.1
C-H: [CH2]C(C)c1csc(C(C)=O)n1 + [H]; 102.7
C-C: CC(=O)c1n[c]cs1 + C[CH]C; 105.3
C-H: CC(=O)c1nc(C(C)C)[c]s1 + [H]; 118.2

C=CC1CCCC(O)C1

C-H: C=C[C]1CCCC(O)C1 + [H]; 84.6
C-H: C=CC1CCC[C](O)C1 + [H]; 94.1
C-O: C=CC1C[CH]CCC1 + [OH]; 95.8
C-H: C=CC1C[CH]CC(O)C1 + [H]; 98.9
C-H: C=CC1[CH]CCC(O)C1 + [H]; 99.6
C-C: [CH]=C + OC1C[CH]CCC1; 99.7
C-H: C=CC1CC[CH]C(O)C1 + [H]; 99.9
C-H: C=CC1[CH]C(O)CCC1 + [H]; 100.2
O-H: C=CC1CCCC([O])C1 + [H]; 105.8
C-H: C=[C]C1CCCC(O)C1 + [H]; 108.2
C-H: [CH]=CC1CCCC(O)C1 + [H]; 111.1

COC(=O)N1CC([N+](=O)[O-])CC1=O

C-N: COC(=O)N1C[CH]CC1=O + O=[N+][O-]; 57.6
C-O: [CH3] + [O]C(=O)N1CC([N+](=O)[O-])CC1=O; 88.4
C-H: COC(=O)N1[CH]C([N+](=O)[O-])CC1=O + [H]; 93.5
C-H: COC(=O)N1C[C]([N+](=O)[O-])CC1=O + [H]; 94.2
C-H: COC(=O)N1CC([N+](=O)[O-])[CH]C1=O + [H]; 96.5
C-O: C[O] + O=[C]N1CC([N+](=O)[O-])CC1=O; 99.6
C-H: [CH2]OC(=O)N1CC([N+](=O)[O-])CC1=O + [H]; 100.2
C-N: CO[C]=O + O=C1CC([N+](=O)[O-])C[N]1; 101.0

C=COC(C=CC(=O)O)CC

C-O: C=C[O] + CC[CH]C=CC(=O)O; 49.5
C-C: C=CO[CH]C=CC(=O)O + [CH2]C; 70.4
C-H: C=CO[C](C=CC(=O)O)CC + [H]; 80.0
C-C: [CH2]C(C=CC(=O)O)OC=C + [CH3]; 91.5
C-C: C=CO[CH]CC + [CH]=CC(=O)O; 100.0
C-H: C=COC([CH]C)C=CC(=O)O + [H]; 100.0
C-O: [CH]=C + CCC([O])C=CC(=O)O; 101.3
C-H: [CH2]CC(C=CC(=O)O)OC=C + [H]; 102.0
C-C: [CH]=CC(CC)OC=C + O=[C]O; 105.0
C-H: C=[C]OC(C=CC(=O)O)CC + [H]; 108.9
C-O: C=COC(C=C[C]=O)CC + [OH]; 108.9
C-H: C=COC([C]=CC(=O)O)CC + [H]; 109.7
O-H: C=COC(C=CC([O])=O)CC + [H]; 109.7
C-H: C=COC(C=[C]C(=O)O)CC + [H]; 111.7
C-H: [CH]=COC(C=CC(=O)O)CC + [H]; 112.9

CSc1cc(-c2ccc(Cl)cc2)n[nH]1

C-S: [CH3] + [S]c1cc(-c2ccc(Cl)cc2)n[nH]1; 63.0
C-S: C[S] + Clc1ccc(-c2c[c][nH]n2)cc1; 93.2
N-H: CSC1=CC(c2ccc(Cl)cc2)=N[N]1 + [H]; 94.4
C-H: [CH2]Sc1cc(-c2ccc(Cl)cc2)n[nH]1 + [H]; 95.2
C-Cl: CSc1cc(-c2cc[c]cc2)n[nH]1 + [Cl]; 97.3
C-H: CSc1cc(-c2[c]cc(Cl)cc2)n[nH]1 + [H]; 112.6
C-H: CSc1cc(-c2c[c]c(Cl)cc2)n[nH]1 + [H]; 114.3
C-H: CSc1[c]c(-c2ccc(Cl)cc2)n[nH]1 + [H]; 120.4
C-C: CSc1c[c]n[nH]1 + Clc1cc[c]cc1; 124.7